Tautomeric equilibria, computed (isolated molecules, 298.15 K, ±2 kJ/mol)

tautomer A: tautomer B; ΔH (A to B) (kJ/mol); ΔG (A to B) (kJ/mol); B at equilibrium (%)
- COC(CNC(C)=O)(OC)C(C)C: COC(CN=C(C)O)(OC)C(C)C; 58.3; 62.9; <1
- COC(CNC(C)=O)(OC)C(C)C: C=C(O)NCC(OC)(OC)C(C)C; 101.6; 104.1; <1